## Conformers (calculated, isolated molecules, atoms numbered as in the SMILES, hydrogens last, ±0.1 kcal/mol)

### CN(/C=C\CCl)CCO

conformer	shape	relative energy (kcal/mol)
1	C1-N2-C3-C4 178°; C3-C4-C5-Cl6 102°; C1-N2-C7-C8 -85°; N2-C7-C8-O9 -55°; C7-C8-O9-H21 50°	0.00
2	C1-N2-C3-C4 12°; C3-C4-C5-Cl6 83°; C1-N2-C7-C8 -79°; N2-C7-C8-O9 -58°; C7-C8-O9-H21 49°	0.24
3	C1-N2-C3-C4 -70°; C3-C4-C5-Cl6 106°; C1-N2-C7-C8 158°; N2-C7-C8-O9 -59°; C7-C8-O9-H21 44°	0.48
4	C1-N2-C3-C4 1°; C3-C4-C5-Cl6 -93°; C1-N2-C7-C8 -84°; N2-C7-C8-O9 65°; C7-C8-O9-H21 -176°	1.12
5	C1-N2-C3-C4 -72°; C3-C4-C5-Cl6 -133°; C1-N2-C7-C8 160°; N2-C7-C8-O9 -60°; C7-C8-O9-H21 47°	1.26

### CN(/C=C\CCl)CF

conformer	shape	relative energy (kcal/mol)
1	C1-N2-C3-C4 150°; C3-C4-C5-Cl6 94°; C1-N2-C7-F8 -74°	0.00
2	C1-N2-C3-C4 -3°; C3-C4-C5-Cl6 -92°; C1-N2-C7-F8 -74°	0.57
3	C1-N2-C3-C4 -67°; C3-C4-C5-Cl6 -135°; C1-N2-C7-F8 -65°	2.49

### CN(/C=C\CCl)COc1ccccc1

conformer	shape	relative energy (kcal/mol)
1	C1-N2-C3-C4 -151°; C3-C4-C5-Cl6 -93°; C1-N2-C7-O8 71°; N2-C7-O8-C9 -178°; C7-O8-C9-C10 175°	0.00
2	C1-N2-C3-C4 28°; C3-C4-C5-Cl6 -102°; C1-N2-C7-O8 73°; N2-C7-O8-C9 -179°; C7-O8-C9-C10 180°	1.96
3	C1-N2-C3-C4 147°; C3-C4-C5-Cl6 -127°; C1-N2-C7-O8 -72°; N2-C7-O8-C9 -177°; C7-O8-C9-C10 175°	2.13

### CN(/C=C/CCl)CP(C)C

conformer	shape	relative energy (kcal/mol)
1	C1-N2-C3-C4 -6°; C3-C4-C5-Cl6 -107°; C1-N2-C7-P8 -65°; N2-C7-P8-C9 -75°	0.00
2	C1-N2-C3-C4 -4°; C3-C4-C5-Cl6 107°; C1-N2-C7-P8 -65°; N2-C7-P8-C9 -75°	0.24
3	C1-N2-C3-C4 6°; C3-C4-C5-Cl6 -107°; C1-N2-C7-P8 -99°; N2-C7-P8-C9 47°	0.95
4	C1-N2-C3-C4 -6°; C3-C4-C5-Cl6 -108°; C1-N2-C7-P8 94°; N2-C7-P8-C9 53°	1.12
5	C1-N2-C3-C4 -161°; C3-C4-C5-Cl6 -111°; C1-N2-C7-P8 -108°; N2-C7-P8-C9 50°	1.49

### CN(/C=C/CCl)CS(C)(=O)=O

conformer	shape	relative energy (kcal/mol)
1	C1-N2-C3-C4 -1°; C3-C4-C5-Cl6 -107°; C1-N2-C7-S8 -70°; N2-C7-S8-C9 -60°	0.00
2	C1-N2-C3-C4 1°; C3-C4-C5-Cl6 -108°; C1-N2-C7-S8 71°; N2-C7-S8-C9 61°	0.45
3	C1-N2-C3-C4 172°; C3-C4-C5-Cl6 108°; C1-N2-C7-S8 -75°; N2-C7-S8-C9 -64°	1.23
4	C1-N2-C3-C4 -2°; C3-C4-C5-Cl6 -12°; C1-N2-C7-S8 -71°; N2-C7-S8-C9 -64°	1.33
5	C1-N2-C3-C4 170°; C3-C4-C5-Cl6 -106°; C1-N2-C7-S8 -75°; N2-C7-S8-C9 -64°	1.93

### CN(/C=C\CCl)Cc1ccc(C(F)(F)F)cc1

conformer	shape	relative energy (kcal/mol)
1	C1-N2-C3-C4 -177°; C3-C4-C5-Cl6 -95°; C1-N2-C7-C8 94°; N2-C7-C8-C9 3°; C10-C11-C12-F13 -36°	0.00
2	C1-N2-C3-C4 0°; C3-C4-C5-Cl6 -92°; C1-N2-C7-C8 -65°; N2-C7-C8-C9 -45°; C10-C11-C12-F13 -81°	0.14
3	C1-N2-C3-C4 1°; C3-C4-C5-Cl6 91°; C1-N2-C7-C8 65°; N2-C7-C8-C9 47°; C10-C11-C12-F13 33°	0.15
4	C1-N2-C3-C4 -165°; C3-C4-C5-Cl6 -103°; C1-N2-C7-C8 -63°; N2-C7-C8-C9 -84°; C10-C11-C12-F13 -26°	0.73